A relaxed molecule: calculated positions (Å); atoms in the order of the SMILES, hydrogens last

# CO/C=N/O

Bonds of each atom but hydrogen, with their lengths:
C1: O2 1.42, H6 1.09, H7 1.09, H8 1.09
O2: C1 1.42, C3 1.33
C3: O2 1.33, N4 1.28, H9 1.08
N4: C3 1.28, O5 1.41
O5: N4 1.41, H10 0.96

Angles: C1–O2–C3 115°, O2–C3–N4 122°, C3–N4–O5 109°

C3=N4 E: O2 and O5 on opposite sides

{"atoms": ["C", "O", "C", "N", "O", "H", "H", "H", "H", "H"],
 "positions": [[-0.61, 0.09, -1.48], [-1.19, -0.36, -0.26], [-0.39, -0.3, 0.8], [0.81, 0.13, 0.73], [1.4, 0.07, 2.01], [-1.39, -0.01, -2.23], [-0.29, 1.13, -1.39], [0.25, -0.52, -1.74], [-0.85, -0.64, 1.72], [2.28, 0.41, 1.84]]}